**Computed conformers (isolated molecules, atoms numbered as in the SMILES, hydrogens last, from a machine-learned potential, ±0.4 kJ/mol)**

O=C1N[C@H](C2CC2)[C@H]1C1CCC1:

| conformer | shape | energy above the lowest (kJ/mol) |
| --- | --- | --- |
| 1 | N3-C4-C5-C6 163°; C4-C8-C9-C10 56° | 0.00 |
| 2 | N3-C4-C5-C6 162°; C4-C8-C9-C10 -60° | 2.47 |
| 3 | N3-C4-C5-C6 164°; C4-C8-C9-C10 177° | 2.51 |

O=C1N[C@H](C2CC2)[C@@H]1C1CCC1:

| conformer | shape | energy above the lowest (kJ/mol) |
| --- | --- | --- |
| 1 | N3-C4-C5-C6 164°; C4-C8-C9-C10 -66° | 0.00 |
| 2 | N3-C4-C5-C6 162°; C4-C8-C9-C10 83° | 3.82 |
| 3 | N3-C4-C5-C6 164°; C4-C8-C9-C10 -172° | 4.63 |
| 4 | N3-C4-C5-C6 157°; C4-C8-C9-C10 55° | 12.89 |

O=C1N[C@H](C2CC2)[C@H]1O:

| conformer | shape | energy above the lowest (kJ/mol) |
| --- | --- | --- |
| 1 | N3-C4-C5-C6 93°; C4-C8-O9-H18 152° | 0.00 |
| 2 | N3-C4-C5-C6 -33°; C4-C8-O9-H18 149° | 1.59 |
| 3 | N3-C4-C5-C6 -141°; C4-C8-O9-H18 150° | 4.69 |
| 4 | N3-C4-C5-C6 93°; C4-C8-O9-H18 -104° | 7.91 |

O=C1N[C@H](C2CC2)[C@@H]1O:

| conformer | shape | energy above the lowest (kJ/mol) |
| --- | --- | --- |
| 1 | N3-C4-C5-C6 -31°; C4-C8-O9-H18 -50° | 0.00 |
| 2 | N3-C4-C5-C6 90°; C4-C8-O9-H18 -147° | 0.35 |
| 3 | N3-C4-C5-C6 43°; C4-C8-O9-H18 -151° | 4.57 |

O=C1N[C@H](C2CC2)[C@H]1OC(F)(F)F:

| conformer | shape | energy above the lowest (kJ/mol) |
| --- | --- | --- |
| 1 | N3-C4-C5-C6 92°; C4-C8-O9-C10 -91°; C8-O9-C10-F11 59° | 0.00 |
| 2 | N3-C4-C5-C6 36°; C4-C8-O9-C10 -89°; C8-O9-C10-F11 -63° | 1.40 |
| 3 | N3-C4-C5-C6 -67°; C4-C8-O9-C10 -86°; C8-O9-C10-F11 63° | 6.21 |
| 4 | N3-C4-C5-C6 94°; C4-C8-O9-C10 40°; C8-O9-C10-F11 40° | 8.24 |

O=C1N[C@H](C2CC2)[C@@H]1[SiH3]:

| conformer | shape | energy above the lowest (kJ/mol) |
| --- | --- | --- |
| 1 | N3-C4-C5-C6 164° | 0.00 |
| 2 | N3-C4-C5-C6 -30° | 0.96 |
| 3 | N3-C4-C5-C6 -76° | 18.77 |
| 4 | N3-C4-C5-C6 -66° | 20.01 |